Deprotonation enthalpies, calculated (isolated molecules, 298.15 K, machine-learned potential, ±3 kJ/mol)

**COc1ccc2c(c1)SCCCC2C(O)c1ccccn1**

ion formed: atom; deprotonation enthalpy (kJ/mol)
COc1ccc2c(c1)SCCCC2C([O-])c1ccccn1: O; 1511

**COc1ccc2onc(C#CBr)c2c1S(N)(=O)=O**

COc1ccc2onc(C#CBr)c2c1S([NH-])(=O)=O: N; 1406

**COc1cccc(C(Cl)C(=O)OCC(F)F)c1CCO**

COc1cccc([C-](Cl)C(=O)OCC(F)F)c1CCO: C; 1423
COc1cccc(C(Cl)C(=O)OCC(F)F)c1CC[O-]: O; 1485